**Calculated reaction enthalpies from bond strengths (isolated molecules, 298.15 K, bond dissociation enthalpies in kcal/mol, ±0.6 kcal/mol)**

C#Cc1cccc(OCBr)c1 + Cl (hydrogen chloride) -> ClCBr + C#Cc1cccc(O)c1; broken C-O in C#Cc1cccc(OCBr)c1 67.0, Cl-H in Cl (hydrogen chloride) 103.0; formed C-Cl in ClCBr 79.5, O-H in C#Cc1cccc(O)c1 88.6; ΔH 170.0 - 168.1 = 1.9 kcal/mol

C#Cc1cccc(OCC(C)=O)c1 + ClCl (chlorine) -> C#Cc1cccc(OCCl)c1 + CC(=O)Cl (acetyl chloride); broken C-C in C#Cc1cccc(OCC(C)=O)c1 80.2, Cl-Cl in ClCl (chlorine) 57.8; formed C-Cl in C#Cc1cccc(OCCl)c1 82.5, C-Cl in CC(=O)Cl (acetyl chloride) 84.2; ΔH 138.0 - 166.7 = -28.7 kcal/mol